## Vibrations of CCC(=O)NCC(=O)OC, C6H11NO3 (calculated, gas phase, harmonic)

Frequencies (harmonic, cm-1): 18, 38, 57, 96, 142, 152, 174, 215, 233, 280, 292, 371, 466, 519, 592, 603, 682, 728, 811, 891, 965, 1026, 1027, 1042, 1084, 1109, 1175, 1186, 1219, 1235, 1245, 1268, 1297, 1372, 1416, 1422, 1478, 1484, 1498, 1498, 1503, 1508, 1515, 1551, 1740, 1795, 3045, 3053, 3057, 3070, 3088, 3090, 3127, 3147, 3154, 3188, 3633
Zero-point energy: 459 kJ/mol
Entropy at 298.15 K (vibrations below 60 cm^-1 counted as 60): 450.7 J/(mol K)
Rotational constants (GHz): 4.577, 0.498, 0.459